# Computed heats of reaction (isolated molecules, 298.15 K, ±3 kJ/mol)

| reaction | type | reaction enthalpy (kJ/mol) | ΔG (kJ/mol) |
| --- | --- | --- | --- |
| C=CCCC(O)=CC(=O)OC + hydrogen, [H][H] → CCCCC(O)=CC(=O)OC | hydrogenation of the C=C bond | -127.0 | -91.0 |
| C=CCCC(O)=CC(=O)OC + hydrogen bromide, Br → C=CCCC(O)(Br)CC(=O)OC | addition of hydrogen bromide to the C=C bond | -33.3 | 12.0 |
| C=CCCC(O)=CC(=O)OC + hydrogen chloride, Cl → C=CCCC(O)(Cl)CC(=O)OC | addition of hydrogen chloride to the C=C bond | -27.0 | 17.7 |
| C=CCCC(O)=CC(=O)OC + methane, C → propene, C=CC + CCC(O)=CC(=O)OC | exchange of groups with methane | 10.4 | 1.0 |
| C=CCCC(O)=CC(=O)OC + bromine, BrBr → COC(=O)C=C(O)CCC(Br)CBr | addition of bromine to the C=C bond | -122.6 | -72.9 |
| C=CCCC(O)=CC(=O)OC + hydrogen bromide, Br → C=CCCC(O)C(Br)C(=O)OC | addition of hydrogen bromide to the C=C bond | 7.1 | 48.6 |
| C=CCCC(O)=CC(=O)OC + hydrogen, [H][H] → C=CCCC(O)CC(=O)OC | hydrogenation of the C=C bond | -60.7 | -26.5 |
| C=CCCC(O)=CC(=O)OC + hydrogen chloride, Cl → COC(=O)C=C(O)CCC(C)Cl | addition of hydrogen chloride to the C=C bond | -74.3 | -28.3 |